**Calculated enthalpies of isomers of C10H7N3 (gas phase, 298.15 K, ±2 kJ/mol)**

{"isomer": "c1cc2cc3[nH]cnc3cc2cn1", "relative_enthalpy_kj_per_mol": 0.0}
{"isomer": "c1ncc2cc3[nH]ccc3cc2n1", "relative_enthalpy_kj_per_mol": 19.7}
{"isomer": "N#Cc1ccc2ccc(N)cc2n1", "relative_enthalpy_kj_per_mol": 28.3}
{"isomer": "c1ccc2nc3[nH]ncc3cc2c1", "relative_enthalpy_kj_per_mol": 48.6}
{"isomer": "N#Cc1ccc(-c2ccncc2)[nH]1", "relative_enthalpy_kj_per_mol": 76.1}
{"isomer": "N#Cc1ccc(-c2cc[nH]n2)cc1", "relative_enthalpy_kj_per_mol": 86.2}
{"isomer": "c1ccc2cc3[nH]nnc3cc2c1", "relative_enthalpy_kj_per_mol": 99.1}
{"isomer": "N#Cc1cc(-c2ccccc2)n[nH]1", "relative_enthalpy_kj_per_mol": 99.6}